Geometry (calculated, gas phase, Å, at the energy minimum)

16
C5H9FO
C -0.8205 0.8835 -1.6720
C -0.8591 -0.8716 0.1925
H -0.3522 1.0322 1.0518
H 1.9783 0.9189 0.7739
H -0.1146 0.8009 -2.4976
H 1.8052 -0.6841 0.0236
H -1.0990 -0.1141 2.1661
H -0.4390 1.6005 -0.9528
H -1.0576 -1.9150 0.4000
H -1.7620 1.2537 -2.0760
O 0.8497 -0.4405 1.8542
C 1.9140 -0.1562 0.9740
C -0.4010 -0.0234 1.3358
H 2.8268 -0.4827 1.4627
C -1.0225 -0.4524 -1.0575
F -1.4465 -1.3499 -1.9788

Structure: COC/C=C(\C)F